A relaxed molecule: computed positions (pm); atoms in the order of the SMILES, hydrogens last

FC(F)[C@@H]1C[C@H]1/C=C/[SiH3]:

atom x y z
F1 57.4 385.3 -62.9
C2 89.5 284.5 22.8
F3 41.6 320.0 145.1
C4 27.8 156.8 -23.1
C5 -114.3 125.3 12.7
C6 -3.2 48.2 77.3
C7 26.2 -92.6 41.8
C8 -54.3 -175.3 -26.4
Si9 -5.5 -349.0 -68.1
H10 198.1 280.8 29.8
H11 62.7 124.3 -120.1
H12 -166.8 196.7 74.3
H13 -173.7 76.5 -62.9
H14 18.3 75.2 179.8
H15 123.2 -128.8 75.0
H16 -151.6 -138.0 -56.8
H17 -1.8 -369.1 -214.4
H18 128.5 -374.9 -11.9
H19 -101.9 -445.7 -11.9

Double bond: C7=C8

Angles: F1–C2–F3 107°, F1–C2–C4 110°, F3–C2–C4 111°, C2–C4–C5 120°, C2–C4–C6 120°, C5–C4–C6 60°, C4–C5–C6 61°, C4–C6–C5 60°, C4–C6–C7 119°, C5–C6–C7 122°, C6–C7–C8 126°, C7–C8–Si9 122°